# Calculated conformers (isolated molecules, atoms numbered as in the SMILES, hydrogens last, from a machine-learned potential, ±0.004 eV)

## C[S@@](=O)[C@H]1C=C[C@H]([N+](=O)[O-])C=C1

conformer: shape, energy above the lowest (eV)
1: C1-S2-C4-C5 -59°; C6-C7-N8-O9 116°, 0.000
2: C1-S2-C4-C5 180°; C6-C7-N8-O9 64°, 0.005
3: C1-S2-C4-C5 65°; C6-C7-N8-O9 167°, 0.020

## C#C[C@@H]1C[C@H](B(O)OC#N)CC[C@@H]1Sc1nn[nH]c1CO

1: C4-C5-B6-O7 -136°; C5-B6-O7-H27 -178°; C5-B6-O8-C9 -174°; C12-C13-S14-C15 72°; C13-S14-C15-N16 60°; C2 on C3 axial; B6 on C5 axial; S14 on C13 equatorial, 0.000
2: C4-C5-B6-O7 57°; C5-B6-O7-H27 -180°; C5-B6-O8-C9 173°; C12-C13-S14-C15 -46°; C13-S14-C15-N16 78°; C2 on C3 axial; B6 on C5 axial; S14 on C13 equatorial, 0.034
3: C4-C5-B6-O7 -137°; C5-B6-O7-H27 -178°; C5-B6-O8-C9 -175°; C12-C13-S14-C15 81°; C13-S14-C15-N16 -64°; C2 on C3 axial; B6 on C5 axial; S14 on C13 equatorial, 0.035
4: C4-C5-B6-O7 -129°; C5-B6-O7-H27 -175°; C5-B6-O8-C9 1°; C12-C13-S14-C15 70°; C13-S14-C15-N16 56°; C2 on C3 axial; B6 on C5 axial; S14 on C13 equatorial, 0.047
5: C4-C5-B6-O7 -130°; C5-B6-O7-H27 -175°; C5-B6-O8-C9 0°; C12-C13-S14-C15 80°; C13-S14-C15-N16 -69°; C2 on C3 axial; B6 on C5 axial; S14 on C13 equatorial, 0.084

## C#C[C@@H]1C[C@H](B(O)OC#N)CC[C@H]1Sc1nn[nH]c1CO

1: C4-C5-B6-O7 -20°; C5-B6-O7-H27 -178°; C5-B6-O8-C9 -3°; C12-C13-S14-C15 -91°; C13-S14-C15-N16 93°; C2 on C3 equatorial; B6 on C5 equatorial; S14 on C13 equatorial, 0.000
2: C4-C5-B6-O7 3°; C5-B6-O7-H27 0°; C5-B6-O8-C9 -180°; C12-C13-S14-C15 53°; C13-S14-C15-N16 62°; C2 on C3 equatorial; B6 on C5 equatorial; S14 on C13 equatorial, 0.009
3: C4-C5-B6-O7 -180°; C5-B6-O7-H27 180°; C5-B6-O8-C9 -179°; C12-C13-S14-C15 -89°; C13-S14-C15-N16 92°; C2 on C3 equatorial; B6 on C5 equatorial; S14 on C13 equatorial, 0.013
4: C4-C5-B6-O7 0°; C5-B6-O7-H27 0°; C5-B6-O8-C9 179°; C12-C13-S14-C15 -153°; C13-S14-C15-N16 59°; C2 on C3 equatorial; B6 on C5 equatorial; S14 on C13 equatorial, 0.028
5: C4-C5-B6-O7 -109°; C5-B6-O7-H27 -2°; C5-B6-O8-C9 3°; C12-C13-S14-C15 -83°; C13-S14-C15-N16 75°; C2 on C3 equatorial; B6 on C5 equatorial; S14 on C13 equatorial, 0.036

## COC(=O)N1CCC(N(C)C)CC1

1: C1-O2-C3-O4 1°; O2-C3-N5-C6 -14°; C7-C8-N9-C10 179°, 0.000
2: C1-O2-C3-O4 2°; O2-C3-N5-C6 -170°; C7-C8-N9-C10 55°, 0.001
3: C1-O2-C3-O4 -1°; O2-C3-N5-C6 174°; C7-C8-N9-C10 -58°, 0.002
4: C1-O2-C3-O4 0°; O2-C3-N5-C6 1°; C7-C8-N9-C10 -60°, 0.003
5: C1-O2-C3-O4 -1°; O2-C3-N5-C6 3°; C7-C8-N9-C10 71°, 0.005